Conformers (computed, gas phase, atoms numbered as in the SMILES, hydrogens last, from a machine-learned potential, ±0.1 kcal/mol)

**SCSSCCl**

conformer: shape | relative energy (kcal/mol)
1: H7-S1-C2-S3 -68°; S1-C2-S3-S4 172°; C2-S3-S4-C5 90°; S3-S4-C5-Cl6 -75° | 0.00
2: H7-S1-C2-S3 -70°; S1-C2-S3-S4 178°; C2-S3-S4-C5 -92°; S3-S4-C5-Cl6 73° | 0.06
3: H7-S1-C2-S3 -68°; S1-C2-S3-S4 57°; C2-S3-S4-C5 87°; S3-S4-C5-Cl6 -76° | 0.10
4: H7-S1-C2-S3 64°; S1-C2-S3-S4 64°; C2-S3-S4-C5 92°; S3-S4-C5-Cl6 -73° | 0.70

**[SiH3]CSSCCl**

1: Si1-C2-S3-S4 175°; C2-S3-S4-C5 90°; S3-S4-C5-Cl6 -75° | 0.00
2: Si1-C2-S3-S4 71°; C2-S3-S4-C5 91°; S3-S4-C5-Cl6 -74° | 0.34
3: Si1-C2-S3-S4 179°; C2-S3-S4-C5 85°; S3-S4-C5-Cl6 70° | 1.35
4: Si1-C2-S3-S4 -74°; C2-S3-S4-C5 -87°; S3-S4-C5-Cl6 -71° | 1.71
5: Si1-C2-S3-S4 -177°; C2-S3-S4-C5 -87°; S3-S4-C5-Cl6 179° | 1.93

**c1cc(CSSCC2CCC2)ccn1**

1: C2-C3-C4-S5 103°; C3-C4-S5-S6 -62°; C4-S5-S6-C7 91°; S5-S6-C7-C8 65°; S6-C7-C8-C9 65° | 0.00
2: C2-C3-C4-S5 102°; C3-C4-S5-S6 -61°; C4-S5-S6-C7 92°; S5-S6-C7-C8 -179°; S6-C7-C8-C9 69° | 0.08
3: C2-C3-C4-S5 -73°; C3-C4-S5-S6 -64°; C4-S5-S6-C7 90°; S5-S6-C7-C8 69°; S6-C7-C8-C9 -80° | 0.41
4: C2-C3-C4-S5 -112°; C3-C4-S5-S6 71°; C4-S5-S6-C7 -103°; S5-S6-C7-C8 88°; S6-C7-C8-C9 172° | 0.42
5: C2-C3-C4-S5 76°; C3-C4-S5-S6 64°; C4-S5-S6-C7 -91°; S5-S6-C7-C8 -89°; S6-C7-C8-C9 54° | 1.27

**c1ccc(CCSSCc2ccccc2)cc1**

1: C3-C4-C5-C6 93°; C4-C5-C6-S7 178°; C5-C6-S7-S8 -62°; C6-S7-S8-C9 -89°; S7-S8-C9-C10 61° | 0.00
2: C3-C4-C5-C6 82°; C4-C5-C6-S7 69°; C5-C6-S7-S8 174°; C6-S7-S8-C9 92°; S7-S8-C9-C10 -59° | 0.71
3: C3-C4-C5-C6 76°; C4-C5-C6-S7 64°; C5-C6-S7-S8 169°; C6-S7-S8-C9 91°; S7-S8-C9-C10 -59° | 0.76
4: C3-C4-C5-C6 103°; C4-C5-C6-S7 -177°; C5-C6-S7-S8 -170°; C6-S7-S8-C9 91°; S7-S8-C9-C10 -60° | 0.78
5: C3-C4-C5-C6 103°; C4-C5-C6-S7 -62°; C5-C6-S7-S8 -58°; C6-S7-S8-C9 -88°; S7-S8-C9-C10 60° | 0.85

**c1ccc(CCSSCc2cccs2)cc1**

1: C3-C4-C5-C6 87°; C4-C5-C6-S7 -76°; C5-C6-S7-S8 178°; C6-S7-S8-C9 -93°; S7-S8-C9-C10 60° | 0.00
2: C3-C4-C5-C6 -78°; C4-C5-C6-S7 -68°; C5-C6-S7-S8 -178°; C6-S7-S8-C9 -92°; S7-S8-C9-C10 61° | 0.02
3: C3-C4-C5-C6 73°; C4-C5-C6-S7 64°; C5-C6-S7-S8 172°; C6-S7-S8-C9 91°; S7-S8-C9-C10 -59° | 0.12
4: C3-C4-C5-C6 95°; C4-C5-C6-S7 177°; C5-C6-S7-S8 -62°; C6-S7-S8-C9 -88°; S7-S8-C9-C10 63° | 0.12
5: C3-C4-C5-C6 77°; C4-C5-C6-S7 180°; C5-C6-S7-S8 174°; C6-S7-S8-C9 -90°; S7-S8-C9-C10 58° | 0.33

**c1ccc(OCSSCC2CCC2)cc1**

1: C3-C4-O5-C6 168°; C4-O5-C6-S7 -65°; O5-C6-S7-S8 -65°; C6-S7-S8-C9 80°; S7-S8-C9-C10 52° | 0.00
2: C3-C4-O5-C6 -5°; C4-O5-C6-S7 -71°; O5-C6-S7-S8 -65°; C6-S7-S8-C9 87°; S7-S8-C9-C10 180° | 1.63
3: C3-C4-O5-C6 -7°; C4-O5-C6-S7 -166°; O5-C6-S7-S8 91°; C6-S7-S8-C9 -93°; S7-S8-C9-C10 71° | 1.71
4: C3-C4-O5-C6 173°; C4-O5-C6-S7 -172°; O5-C6-S7-S8 72°; C6-S7-S8-C9 -87°; S7-S8-C9-C10 171° | 2.86
5: C3-C4-O5-C6 4°; C4-O5-C6-S7 176°; O5-C6-S7-S8 -76°; C6-S7-S8-C9 85°; S7-S8-C9-C10 72° | 2.86